**Computed electron affinities of radicals (gas phase, 298.15 K, ±0.5 kcal/mol)**

{"radical": "C=Cc1cncc(C([NH])=O)c1", "anion": "C=Cc1cncc(C([NH-])=O)c1", "electron_affinity_kcal_per_mol": 76.5}